# Conformers, calculated (isolated molecules, atoms numbered as in the SMILES, hydrogens last, machine-learned potential, ±0.1 kcal/mol)

## Nc1ccc(-c2cccc(C(=O)O)c2)cc1

| conformer | shape | ΔE (kcal/mol) |
| --- | --- | --- |
| 1 | H17-N1-C2-C3 -27°; C4-C5-C6-C7 37°; C9-C10-C11-O12 -180°; C10-C11-O13-H24 180° | 0.00 |
| 2 | H17-N1-C2-C3 -156°; C4-C5-C6-C7 -37°; C9-C10-C11-O12 -1°; C10-C11-O13-H24 180° | 0.01 |
| 3 | H17-N1-C2-C3 27°; C4-C5-C6-C7 143°; C9-C10-C11-O12 -159°; C10-C11-O13-H24 7° | 5.68 |
| 4 | H17-N1-C2-C3 26°; C4-C5-C6-C7 -141°; C9-C10-C11-O12 21°; C10-C11-O13-H24 7° | 5.74 |

## Nc1ccc(-c2cccc(C3CCC3)c2)cc1

| conformer | shape | ΔE (kcal/mol) |
| --- | --- | --- |
| 1 | H18-N1-C2-C3 157°; C4-C5-C6-C7 141°; C9-C10-C11-C12 122° | 0.00 |
| 2 | H18-N1-C2-C3 156°; C4-C5-C6-C7 38°; C9-C10-C11-C12 55° | 0.04 |
| 3 | H18-N1-C2-C3 26°; C4-C5-C6-C7 -143°; C9-C10-C11-C12 40° | 0.12 |
| 4 | H18-N1-C2-C3 -28°; C4-C5-C6-C7 -144°; C9-C10-C11-C12 -48° | 0.19 |
| 5 | H18-N1-C2-C3 28°; C4-C5-C6-C7 -36°; C9-C10-C11-C12 -2° | 0.51 |

## Nc1ccc(-c2cccc(CO)c2)cc1

| conformer | shape | ΔE (kcal/mol) |
| --- | --- | --- |
| 1 | H16-N1-C2-C3 -26°; C4-C5-C6-C7 144°; C9-C10-C11-O12 60°; C10-C11-O12-H25 52° | 0.00 |
| 2 | H16-N1-C2-C3 156°; C4-C5-C6-C7 -144°; C9-C10-C11-O12 -140°; C10-C11-O12-H25 55° | 0.03 |
| 3 | H16-N1-C2-C3 28°; C4-C5-C6-C7 -38°; C9-C10-C11-O12 -31°; C10-C11-O12-H25 173° | 1.12 |